Electron affinities of radicals (calculated, isolated molecules, 298.15 K, from a machine-learned potential, ±0.4 kcal/mol)

radical,anion,electron affinity (kcal/mol)
CCC=CC=CCC[O],CCC=CC=CCC[O-],46.3
CS[CH]C(=O)F,CS[CH-]C(=O)F,48.7